## Electron affinities of radicals, computed (gas phase, 298.15 K, machine-learned potential, ±2 kJ/mol)

radical: anion; electron affinity (kJ/mol)
- N#CC(N)C(=O)OCC[NH]: N#CC(N)C(=O)OCC[NH-]; 130
- N#C[C](N)C(=O)OCCN: N#C[C-](N)C(=O)OCCN; 193
- N#CC([NH])C(=O)OCCN: N#CC([NH-])C(=O)OCCN; 211
- CC(C)c1nc(C([O])=O)cs1: CC(C)c1nc(C(=O)[O-])cs1; 347